Conformers, calculated (isolated molecules, atoms numbered as in the SMILES, hydrogens last, ±0.1 kcal/mol)

**C[S@@](=O)/C=C\c1ccc(C(F)(F)F)cc1**

{"conformer": "1", "shape": "C1-S2-C4-C5 154°; C4-C5-C6-C7 39°; C8-C9-C10-F11 92°", "delta_e_kcal_per_mol": 0.00}
{"conformer": "2", "shape": "C1-S2-C4-C5 153°; C4-C5-C6-C7 40°; C8-C9-C10-F11 107°", "delta_e_kcal_per_mol": 0.01}
{"conformer": "3", "shape": "C1-S2-C4-C5 153°; C4-C5-C6-C7 39°; C8-C9-C10-F11 158°", "delta_e_kcal_per_mol": 0.01}
{"conformer": "4", "shape": "C1-S2-C4-C5 -61°; C4-C5-C6-C7 -27°; C8-C9-C10-F11 -165°", "delta_e_kcal_per_mol": 2.17}

**FC(F)(F)Oc1cnno1**

{"conformer": "1", "shape": "F1-C2-O5-C6 -179°; C2-O5-C6-C7 -1°", "delta_e_kcal_per_mol": 0.00}
{"conformer": "2", "shape": "F1-C2-O5-C6 -180°; C2-O5-C6-C7 179°", "delta_e_kcal_per_mol": 0.87}

**CN(C)[C@@H]1C(=O)N[C@@H]1S**

{"conformer": "1", "shape": "C1-N2-C4-C5 -59°; N7-C8-S9-H19 -76°", "delta_e_kcal_per_mol": 0.00}
{"conformer": "2", "shape": "C1-N2-C4-C5 -179°; N7-C8-S9-H19 91°", "delta_e_kcal_per_mol": 1.74}
{"conformer": "3", "shape": "C1-N2-C4-C5 -106°; N7-C8-S9-H19 80°", "delta_e_kcal_per_mol": 3.25}
{"conformer": "4", "shape": "C1-N2-C4-C5 41°; N7-C8-S9-H19 -47°", "delta_e_kcal_per_mol": 4.11}
{"conformer": "5", "shape": "C1-N2-C4-C5 180°; N7-C8-S9-H19 92°", "delta_e_kcal_per_mol": 4.16}